Conformers, calculated (isolated molecules, atoms numbered as in the SMILES, hydrogens last, ±0.004 eV)

**CC(=O)N[P@H]Cc1ccco1**

conformer: shape | relative energy (eV)
1: C1-C2-N4-P5 -171°; C2-N4-P5-C6 49°; N4-P5-C6-C7 55°; P5-C6-C7-C8 -106° | 0.000
2: C1-C2-N4-P5 177°; C2-N4-P5-C6 60°; N4-P5-C6-C7 -169°; P5-C6-C7-C8 90° | 0.042
3: C1-C2-N4-P5 -6°; C2-N4-P5-C6 -128°; N4-P5-C6-C7 -50°; P5-C6-C7-C8 94° | 0.048
4: C1-C2-N4-P5 174°; C2-N4-P5-C6 61°; N4-P5-C6-C7 -168°; P5-C6-C7-C8 -101° | 0.060
5: C1-C2-N4-P5 -10°; C2-N4-P5-C6 -101°; N4-P5-C6-C7 69°; P5-C6-C7-C8 -94° | 0.078

**CC(=O)OC[P@H]Br**

1: C1-C2-O4-C5 -178°; C2-O4-C5-P6 -50°; O4-C5-P6-Br7 -153° | 0.000
2: C1-C2-O4-C5 -178°; C2-O4-C5-P6 80°; O4-C5-P6-Br7 51° | 0.022
3: C1-C2-O4-C5 179°; C2-O4-C5-P6 -78°; O4-C5-P6-Br7 -86° | 0.056
4: C1-C2-O4-C5 179°; C2-O4-C5-P6 -178°; O4-C5-P6-Br7 57° | 0.061
5: C1-C2-O4-C5 -179°; C2-O4-C5-P6 -178°; O4-C5-P6-Br7 -79° | 0.076

**CC(=O)OC[P@H]C(C)(C)C**

1: C1-C2-O4-C5 -177°; C2-O4-C5-P6 82°; O4-C5-P6-C7 56°; C5-P6-C7-C8 64° | 0.000
2: C1-C2-O4-C5 -176°; C2-O4-C5-P6 76°; O4-C5-P6-C7 -147°; C5-P6-C7-C8 76° | 0.018
3: C1-C2-O4-C5 177°; C2-O4-C5-P6 -69°; O4-C5-P6-C7 -148°; C5-P6-C7-C8 -47° | 0.023
4: C1-C2-O4-C5 -179°; C2-O4-C5-P6 -177°; O4-C5-P6-C7 66°; C5-P6-C7-C8 72° | 0.031
5: C1-C2-O4-C5 180°; C2-O4-C5-P6 -157°; O4-C5-P6-C7 71°; C5-P6-C7-C8 -45° | 0.032

**CC(=O)OC[P@H]C(C)=O**

1: C1-C2-O4-C5 179°; C2-O4-C5-P6 82°; O4-C5-P6-C7 60°; C5-P6-C7-C8 -144° | 0.000
2: C1-C2-O4-C5 179°; C2-O4-C5-P6 -66°; O4-C5-P6-C7 -146°; C5-P6-C7-C8 -154° | 0.002
3: C1-C2-O4-C5 177°; C2-O4-C5-P6 -175°; O4-C5-P6-C7 57°; C5-P6-C7-C8 -141° | 0.027
4: C1-C2-O4-C5 180°; C2-O4-C5-P6 180°; O4-C5-P6-C7 49°; C5-P6-C7-C8 46° | 0.069
5: C1-C2-O4-C5 -179°; C2-O4-C5-P6 81°; O4-C5-P6-C7 178°; C5-P6-C7-C8 -161° | 0.094

**CC(=O)OC[P@H]CN**

1: C1-C2-O4-C5 180°; C2-O4-C5-P6 -101°; O4-C5-P6-C7 55°; C5-P6-C7-N8 73°; P6-C7-N8-H17 159°; hydrogen bond N8-H···O3 2.16 Å | 0.000
2: C1-C2-O4-C5 -179°; C2-O4-C5-P6 85°; O4-C5-P6-C7 55°; C5-P6-C7-N8 77°; P6-C7-N8-H17 -174° | 0.030
3: C1-C2-O4-C5 180°; C2-O4-C5-P6 -178°; O4-C5-P6-C7 49°; C5-P6-C7-N8 -69°; P6-C7-N8-H17 -68° | 0.069
4: C1-C2-O4-C5 -179°; C2-O4-C5-P6 87°; O4-C5-P6-C7 48°; C5-P6-C7-N8 -169°; P6-C7-N8-H17 -55° | 0.071
5: C1-C2-O4-C5 179°; C2-O4-C5-P6 -179°; O4-C5-P6-C7 50°; C5-P6-C7-N8 -172°; P6-C7-N8-H17 -54° | 0.086

**CC(=O)OC[P@H]Cc1ccccc1**

1: C1-C2-O4-C5 -178°; C2-O4-C5-P6 85°; O4-C5-P6-C7 49°; C5-P6-C7-C8 70°; P6-C7-C8-C9 77° | 0.000
2: C1-C2-O4-C5 -179°; C2-O4-C5-P6 -179°; O4-C5-P6-C7 51°; C5-P6-C7-C8 68°; P6-C7-C8-C9 -99° | 0.016
3: C1-C2-O4-C5 -177°; C2-O4-C5-P6 79°; O4-C5-P6-C7 50°; C5-P6-C7-C8 -62°; P6-C7-C8-C9 -66° | 0.019
4: C1-C2-O4-C5 -179°; C2-O4-C5-P6 -120°; O4-C5-P6-C7 62°; C5-P6-C7-C8 88°; P6-C7-C8-C9 83° | 0.034
5: C1-C2-O4-C5 -177°; C2-O4-C5-P6 85°; O4-C5-P6-C7 48°; C5-P6-C7-C8 -163°; P6-C7-C8-C9 91° | 0.047